Geometry and vibrations (calculated, gas phase, Å, at the energy minimum):

**CN(C)/C(O)=C\C(=O)CC(C)(C)C, C10H19NO2**

32
CN(C)/C(O)=C\C(=O)CC(C)(C)C
C 1.805 -0.433 -1.823
N 2.741 -0.397 -0.719
C 4.052 0.135 -1.055
C 2.319 -0.417 0.574
O 3.225 -0.917 1.460
C 1.103 -0.057 1.069
C 0.206 0.914 0.466
O 0.515 1.632 -0.482
C -1.167 1.053 1.094
C -2.254 0.167 0.450
C -2.384 0.474 -1.040
C -3.578 0.485 1.143
C -1.939 -1.315 0.644
H 0.905 -0.956 -1.509
H 1.525 0.564 -2.159
H 2.273 -0.987 -2.638
H 3.952 1.141 -1.469
H 4.677 0.189 -0.169
H 4.536 -0.501 -1.797
H 3.803 -1.522 0.985
H 0.859 -0.436 2.050
H -1.462 2.098 0.984
H -1.115 0.818 2.160
H -1.467 0.240 -1.579
H -2.599 1.530 -1.202
H -3.196 -0.113 -1.472
H -3.845 1.534 1.008
H -3.516 0.285 2.214
H -4.382 -0.126 0.730
H -2.740 -1.926 0.226
H -1.846 -1.560 1.704
H -1.007 -1.596 0.154

Vibrational wavenumbers, cm⁻¹: 28, 44, 55, 69, 149, 162, 194, 205, 223, 246, 260, 271, 281, 283, 310, 318, 358, 375, 393, 421, 439, 451, 481, 546, 629, 695, 726, 778, 782, 819, 916, 933, 951, 952, 962, 979, 1023, 1056, 1064, 1092, 1123, 1130, 1173, 1197, 1224, 1233, 1253, 1276, 1289, 1319, 1340, 1371, 1401, 1406, 1430, 1448, 1455, 1478, 1484, 1485, 1487, 1490, 1493, 1506, 1509, 1511, 1512, 1520, 1546, 1636, 1715, 3022, 3024, 3024, 3030, 3034, 3035, 3088, 3093, 3096, 3100, 3103, 3105, 3108, 3110, 3117, 3142, 3154, 3204, 3795
Zero-point energy: 740 kJ/mol
Entropy at 298.15 K (vibrations below 60 cm^-1 counted as 60): 514.9 J/(mol K)
Rotational constants (GHz): 1.566, 0.417, 0.387

**O=[N+]([O-])c1cnsc1, C3H2N2O2S**

10
O=[N+]([O-])c1cnsc1
O -2.079 -1.158 0.448
N -1.426 -0.563 -0.396
O -1.777 -0.352 -1.548
C -0.128 -0.063 -0.005
C 0.738 0.649 -0.867
N 1.874 1.022 -0.319
S 1.918 0.519 1.250
C 0.401 -0.222 1.246
H 0.524 0.888 -1.897
H -0.045 -0.721 2.089

Vibrational wavenumbers, cm⁻¹: 72, 187, 218, 396, 491, 526, 587, 674, 754, 784, 821, 839, 879, 922, 978, 1111, 1234, 1344, 1416, 1442, 1549, 1599, 3239, 3266
Zero-point energy: 151 kJ/mol
Entropy at 298.15 K (vibrations below 60 cm^-1 counted as 60): 341.7 J/(mol K)
Rotational constants (GHz): 4.831, 1.254, 0.995